**Calculated enthalpies of isomers (gas phase, 298.15 K)**

C6H9NS (±1.5 kJ/mol):

| isomer | enthalpy above the lowest of these (kJ/mol) |
| --- | --- |
| CSN1C=CC=CC1 | 148.4 |
| C=C[C@@H](CC)SC#N | 103.6 |
| CCCC(=S)CC#N | 80.0 |
| NCCc1cccs1 | 31.6 |
| CC(C)c1nccs1 | 0.0 |

C10H18O2Si (±1 kJ/mol):

| isomer | enthalpy above the lowest of these (kJ/mol) |
| --- | --- |
| C=C/C=C(/C(=O)CCO)[Si](C)(C)C | 3.0 |
| C=C/C=C(\C(=O)CCO)[Si](C)(C)C | 0.0 |

C9H9NO3 (±2 kJ/mol):

| isomer | enthalpy above the lowest of these (kJ/mol) |
| --- | --- |
| O=[N+]([O-])c1ccc([C@@H]2CCO2)cc1 | 442.1 |
| C/C(O)=C/c1ccc([N+](=O)[O-])cc1 | 356.7 |
| O=C(Cc1ccccc1)C[N+](=O)[O-] | 349.8 |
| COc1cc(C=O)cc(/C=N/O)c1 | 283.7 |
| N=C(CC(=O)O)Oc1ccccc1 | 58.5 |
| NC(=O)COC(=O)c1ccccc1 | 0.0 |

C7H7N3O4S (±3 kJ/mol):

| isomer | enthalpy above the lowest of these (kJ/mol) |
| --- | --- |
| O=[N+]([O-])CCc1cc(S)c([N+](=O)[O-])cn1 | 252.6 |
| C#Cc1nc(O[C@@H](C[N+](=O)[O-])OC)ns1 | 221.4 |
| CS(=O)(=O)c1ncc(/C(C=O)=N\O)cn1 | 0.0 |

C17H33N3O3S (±1.4 kJ/mol):

| isomer | enthalpy above the lowest of these (kJ/mol) |
| --- | --- |
| N[C@@H](/C=C(/O)C1CCNCC1)C[C@@H](CCS(N)(=O)=O)C1CCCC1 | 22.2 |
| N[C@@H](/C=C(/O)C1CCNCC1)C[C@H](CCS(N)(=O)=O)C1CCCC1 | 10.2 |
| N[C@@H](/C=C(\O)C1CCNCC1)C[C@H](CCS(N)(=O)=O)C1CCCC1 | 3.4 |
| N[C@@H](/C=C(\O)C1CCNCC1)C[C@@H](CCS(N)(=O)=O)C1CCCC1 | 0.0 |

C12H13ClO (±3 kJ/mol):

| isomer | enthalpy above the lowest of these (kJ/mol) |
| --- | --- |
| OCCCC=C=Cc1ccc(Cl)cc1 | 131.5 |
| C=CCC/C(O)=C/c1ccc(Cl)cc1 | 63.1 |
| C=C(C)C/C(O)=C/c1ccc(Cl)cc1 | 44.3 |
| Cc1ccc(/C=C/C(=O)CCCl)cc1 | 0.0 |

C8H10O (±0.8 kJ/mol):

| isomer | enthalpy above the lowest of these (kJ/mol) |
| --- | --- |
| O=C=C/C=C\C1CCC1 | 2.5 |
| O=C=C/C=C/C1CCC1 | 0.0 |

C14H22N4S2 (±1.3 kJ/mol):

| isomer | enthalpy above the lowest of these (kJ/mol) |
| --- | --- |
| Sc1nnnn1CCC[C@@H]1S[C@@H]2CC[C@H]2[C@@H]2CCC[C@@H]21 | 7.8 |
| Sc1nnnn1CCC[C@@H]1S[C@@H]2CC[C@@H]2[C@@H]2CCC[C@@H]21 | 5.6 |
| Sc1nnnn1CCC[C@@H]1S[C@@H]2CC[C@H]2[C@@H]2CCC[C@H]21 | 5.4 |
| Sc1nnnn1CCC[C@@H]1S[C@@H]2CC[C@@H]2[C@H]2CCC[C@@H]21 | 0.0 |